## Calculated electron affinities of radicals (gas phase, 298.15 K, machine-learned potential, ±0.5 kcal/mol)

| radical | anion | electron affinity (kcal/mol) |
| --- | --- | --- |
| CC(=N[O])C(C)C | CC(=N[O-])C(C)C | 32.8 |
| CC(=N[O])C(F)F | CC(=N[O-])C(F)F | 49.4 |
| CC(=N[O])C1CC1 | CC(=N[O-])C1CC1 | 33.2 |
| CC(=N[O])C1CCC1 | CC(=N[O-])C1CCC1 | 34.2 |
| CC(=N[O])P(C)C | CC(=N[O-])P(C)C | 39.3 |
| CC(=N[O])S(C)(=O)=O | CC(=N[O-])S(C)(=O)=O | 59.2 |
| [CH2]S(=O)(=O)C(C)=NO | [CH2-]S(=O)(=O)C(C)=NO | 65.7 |
| CC(=N[O])c1ccc(C)cc1 | CC(=N[O-])c1ccc(C)cc1 | 42.0 |
| CC(=N[O])c1ccc(N)cc1 | CC(=N[O-])c1ccc(N)cc1 | 39.7 |
| CC(=NO)c1ccc([NH])cc1 | CC(=NO)c1ccc([NH-])cc1 | 44.5 |